## Heats of reaction (calculated, isolated molecules, 298.15 K, ±0.6 kcal/mol)

reaction: type, ΔH (kcal/mol), ΔG (kcal/mol)
- COCCOP(=O)(O)O + ClCl (chlorine) = COC(Cl)COP(=O)(O)O + Cl (hydrogen chloride): chlorination of a saturated carbon, -30.9, -30.8
- COC(=O)N1C(OC)NC2CCCCC21 + ClCl (chlorine) = COC1NC2CCCCC2N1C(=O)OCCl + Cl (hydrogen chloride): chlorination of a saturated carbon, -30.4, -29.5
- CCCC(C)CF + ClCl (chlorine) = CCCC(CF)CCl + Cl (hydrogen chloride): chlorination of a saturated carbon, -29.1, -28.3
- COc1ccc(Br)s1 + ClCl (chlorine) = COc1cc(Cl)c(Br)s1 + Cl (hydrogen chloride): chlorination of the aromatic ring, -27.4, -26.9
- CCCCCCCS(C)(=O)=O + C (methane) = CCCCCCC + CS(C)(=O)=O (dimethyl sulfone): exchange of groups with methane, 3.5, 1.9
- CC(=O)c1cocn1 + C (methane) = CC=O (acetaldehyde) + Cc1cocn1: exchange of groups with methane, 9.0, 6.9